Electron affinities of radicals, calculated (isolated molecules, 298.15 K, ±0.5 kcal/mol):

radical: anion; electron affinity (kcal/mol)
[O]CCc1cccnc1O: [O-]CCc1cccnc1O; 50.1
[O]Cc1cccnc1[N+](=O)[O-]: O=[N+]([O-])c1ncccc1C[O-]; 62.3
[O]c1ncccc1CCO: [O-]c1ncccc1CCO; 72.2